Computed heats of reaction (isolated molecules, 298.15 K, ±0.7 kcal/mol)

| reaction | type | ΔH (kcal/mol) |
| --- | --- | --- |
| N#CC[SiH2]C[N+](=O)[O-] + methane (C) ⇌ hydrogen cyanide (C#N) + CC[SiH2]C[N+](=O)[O-] | exchange of groups with methane | 10.8 |
| N#CC[SiH2]C[N+](=O)[O-] + chlorine (ClCl) ⇌ N#CC[SiH2]C(Cl)[N+](=O)[O-] + hydrogen chloride (Cl) | chlorination of a saturated carbon | -22.4 |
| N#CC[SiH2]C[N+](=O)[O-] + 3 hydrogen ([H][H]) ⇌ N#CC[SiH2]CN + 2 water (O) | reduction of the nitro group with hydrogen | -102.2 |
| N#CC[SiH2]C[N+](=O)[O-] + water (O) ⇌ NC(=O)C[SiH2]C[N+](=O)[O-] | addition of water to the C≡N bond | -19.4 |
| Fc1ccc2ccc(Br)nc2c1 + nitric acid (O[N+](=O)[O-]) ⇌ O=[N+]([O-])c1cc2ccc(Br)nc2cc1F + water (O) | nitration of the aromatic ring with nitric acid | -21.9 |
| Fc1ccc2ccc(Br)nc2c1 + nitric acid (O[N+](=O)[O-]) ⇌ O=[N+]([O-])c1cc(Br)nc2cc(F)ccc12 + water (O) | nitration of the aromatic ring with nitric acid | -23.4 |
| Fc1ccc2ccc(Br)nc2c1 + chlorine (ClCl) ⇌ Fc1ccc2cc(Cl)c(Br)nc2c1 + hydrogen chloride (Cl) | chlorination of the aromatic ring | -25.9 |
| Fc1ccc2ccc(Br)nc2c1 + hydrogen chloride (Cl) ⇌ Fc1ccc2ccc(Cl)nc2c1 + hydrogen bromide (Br) | exchange of bromine for chlorine | 0.6 |
| CC(=O)NCC(C)OC(=O)CCC(=O)O + methane (C) ⇌ CCNC(C)=O + CCOC(=O)CCC(=O)O | exchange of groups with methane | 9.0 |
| CC(=O)NCC(C)OC(=O)CCC(=O)O ⇌ CCC(=O)OC(C)CNC(C)=O + carbon dioxide (O=C=O) | loss of carbon dioxide | -4.2 |
| CC(=O)NCC(C)OC(=O)CCC(=O)O + chlorine (ClCl) ⇌ CC(=O)NCC(C)(Cl)OC(=O)CCC(=O)O + hydrogen chloride (Cl) | chlorination of a saturated carbon | -30.3 |
| CC(=O)NCC(C)OC(=O)CCC(=O)O + water (O) ⇌ acetic acid (CC(=O)O) + CC(CN)OC(=O)CCC(=O)O | hydrolysis of the C(=O)-N bond | 8.7 |
| OOCC=Cc1ccncc1 + bromine (BrBr) ⇌ OOCC(Br)C(Br)c1ccncc1 | addition of bromine to the C=C bond | -24.2 |
| OOCC=Cc1ccncc1 + hydrogen bromide (Br) ⇌ OOCCC(Br)c1ccncc1 | addition of hydrogen bromide to the C=C bond | -14.7 |
| OOCC=Cc1ccncc1 + 1,3-butadiene (C=CC=C) ⇌ OOCC1CC=CCC1c1ccncc1 | Diels-Alder reaction with 1,3-butadiene | -38.3 |
| OOCC=Cc1ccncc1 + chlorine (ClCl) ⇌ OOCC=Cc1ccnc(Cl)c1 + hydrogen chloride (Cl) | chlorination of the aromatic ring | -30.7 |
| CNS(=O)(=O)c1cccc(N(C)C)c1 + chlorine (ClCl) ⇌ CN(C)c1cccc(S(=O)(=O)NCCl)c1 + hydrogen chloride (Cl) | chlorination of a saturated carbon | -29.9 |
| CNS(=O)(=O)c1cccc(N(C)C)c1 + nitric acid (O[N+](=O)[O-]) ⇌ CNS(=O)(=O)c1cc(N(C)C)ccc1[N+](=O)[O-] + water (O) | nitration of the aromatic ring with nitric acid | -27.0 |
| CNS(=O)(=O)c1cccc(N(C)C)c1 + chlorine (ClCl) ⇌ CNS(=O)(=O)c1ccc(Cl)c(N(C)C)c1 + hydrogen chloride (Cl) | chlorination of the aromatic ring | -26.6 |
| CNS(=O)(=O)c1cccc(N(C)C)c1 + chlorine (ClCl) ⇌ CNS(=O)(=O)c1cc(N(C)C)ccc1Cl + hydrogen chloride (Cl) | chlorination of the aromatic ring | -27.0 |
| COC(=O)CC=CCC(C)=O + water (O) ⇌ COC(=O)CCC(O)CC(C)=O | addition of water to the C=C bond | -14.8 |
| COC(=O)CC=CCC(C)=O + hydrogen chloride (Cl) ⇌ COC(=O)CC(Cl)CCC(C)=O | addition of hydrogen chloride to the C=C bond | -16.4 |
| COC(=O)CC=CCC(C)=O + hydrogen bromide (Br) ⇌ COC(=O)CC(Br)CCC(C)=O | addition of hydrogen bromide to the C=C bond | -18.3 |
| COC(=O)CC=CCC(C)=O + methane (C) ⇌ C=CCC(=O)OC + 2-butanone (CCC(C)=O) | exchange of groups with methane | 4.5 |
| CC(C)CCc1cccc(C2CC2)c1 + chlorine (ClCl) ⇌ CC(C)(Cl)CCc1cccc(C2CC2)c1 + hydrogen chloride (Cl) | chlorination of a saturated carbon | -33.7 |
| CC(C)CCc1cccc(C2CC2)c1 + chlorine (ClCl) ⇌ CC(C)CCc1cccc(C2CC2)c1Cl + hydrogen chloride (Cl) | chlorination of the aromatic ring | -29.4 |
| CC(C)CCc1cccc(C2CC2)c1 + nitric acid (O[N+](=O)[O-]) ⇌ CC(C)CCc1cccc(C2CC2)c1[N+](=O)[O-] + water (O) | nitration of the aromatic ring with nitric acid | -27.9 |
| CC(C)CCc1cccc(C2CC2)c1 + chlorine (ClCl) ⇌ CC(C)CCc1cccc(C2CC2Cl)c1 + hydrogen chloride (Cl) | chlorination of a saturated carbon | -28.1 |
| NN1CCC(O)CC1=O + chlorine (ClCl) ⇌ NN1C(=O)CC(O)CC1Cl + hydrogen chloride (Cl) | chlorination of a saturated carbon | -32.3 |
| NN1CCC(O)CC1=O + chlorine (ClCl) ⇌ NN1CCC(O)C(Cl)C1=O + hydrogen chloride (Cl) | chlorination of a saturated carbon | -27.4 |
| NN1CCC(O)CC1=O ⇌ NN1CCC=CC1=O + water (O) | loss of water | 8.9 |
| NN1CCC(O)CC1=O ⇌ NN1CCC(=O)CC1=O + hydrogen ([H][H]) | loss of hydrogen from the alcohol | 16.4 |